Computed deprotonation enthalpies (gas phase, 298.15 K, ±0.5 kcal/mol):

C#CCN(C)C(C)=O

ion formed: atom, deprotonation enthalpy (kcal/mol)
[C-]#CCN(C)C(C)=O: C, 369.2
C#CCN(C)C([CH2-])=O: C, 372.5

O=C(O)CCC(=O)Br

O=C(Br)[CH-]CC(=O)O: C, 333.1
O=C([O-])CCC(=O)Br: O, 335.2
O=C(O)[CH-]CC(=O)Br: C, 353.3